Enthalpies of homolysis (computed, gas phase, 298.15 K, ±3 kJ/mol)

CC(C)c1cccc2cc(N(C)C)[nH]c12

bond: radicals formed | enthalpy of homolysis (kJ/mol)
C-H: CC(C)c1cccc2[c]c(N(C)C)[nH]c12 + hydrogen atom ([H]) | 501.5
C-H: CC(C)c1cc[c]c2cc(N(C)C)[nH]c12 + hydrogen atom ([H]) | 473.4
C-H: CC(C)c1c[c]cc2cc(N(C)C)[nH]c12 + hydrogen atom ([H]) | 471.5
C-H: CC(C)c1[c]ccc2cc(N(C)C)[nH]c12 + hydrogen atom ([H]) | 469.8
C-N: CC(C)c1cccc2c[c][nH]c12 + C[N]C | 427.1
C-C: isopropyl radical (C[CH]C) + CN(C)c1cc2ccc[c]c2[nH]1 | 422.9
C-H: [CH2]C(C)c1cccc2cc(N(C)C)[nH]c12 + hydrogen atom ([H]) | 417.6
C-H: [CH2]N(C)c1cc2cccc(C(C)C)c2[nH]1 + hydrogen atom ([H]) | 380.4
C-H: C[C](C)c1cccc2cc(N(C)C)[nH]c12 + hydrogen atom ([H]) | 364.0
N-H: CC(C)c1cccc2c1[N]C(N(C)C)=C2 + hydrogen atom ([H]) | 336.1
C-C: methyl radical ([CH3]) + C[CH]c1cccc2cc(N(C)C)[nH]c12 | 315.4
C-N: C[N]c1cc2cccc(C(C)C)c2[nH]1 + methyl radical ([CH3]) | 258.3

NCNC(=O)c1cccc(Cl)c1

C-H: NCNC(=O)c1cc[c]c(Cl)c1 + hydrogen atom ([H]) | 479.8
C-H: NCNC(=O)c1[c]ccc(Cl)c1 + hydrogen atom ([H]) | 475.1
C-H: NCNC(=O)c1c[c]cc(Cl)c1 + hydrogen atom ([H]) | 472.9
C-H: NCNC(=O)c1[c]c(Cl)ccc1 + hydrogen atom ([H]) | 470.8
N-H: NC[N]C(=O)c1cccc(Cl)c1 + hydrogen atom ([H]) | 446.5
N-H: [NH]CNC(=O)c1cccc(Cl)c1 + hydrogen atom ([H]) | 426.4
C-C: NCN[C]=O + Clc1c[c]ccc1 | 422.2
C-N: [NH]CN + O=[C]c1cccc(Cl)c1 | 405.9
C-Cl: NCNC(=O)c1c[c]ccc1 + chlorine atom ([Cl]) | 404.6
C-H: N[CH]NC(=O)c1cccc(Cl)c1 + hydrogen atom ([H]) | 389.5
C-N: [CH2]N + [NH]C(=O)c1cccc(Cl)c1 | 382.0
C-N: amino radical ([NH2]) + [CH2]NC(=O)c1cccc(Cl)c1 | 346.2

CC(=O)Nc1ccc(-c2ccccc2)o1

C-C: CC(=O)Nc1cc[c]o1 + phenyl radical ([c]1ccccc1) | 538.2
C-H: CC(=O)Nc1[c]cc(-c2ccccc2)o1 + hydrogen atom ([H]) | 507.7
C-H: CC(=O)Nc1c[c]c(-c2ccccc2)o1 + hydrogen atom ([H]) | 499.8
C-N: CC([NH])=O + [c]1ccc(-c2ccccc2)o1 | 492.1
C-H: CC(=O)Nc1ccc(-c2cc[c]cc2)o1 + hydrogen atom ([H]) | 473.4
C-H: CC(=O)Nc1ccc(-c2[c]cccc2)o1 + hydrogen atom ([H]) | 471.9
C-H: CC(=O)Nc1ccc(-c2c[c]ccc2)o1 + hydrogen atom ([H]) | 471.1
C-H: [CH2]C(=O)Nc1ccc(-c2ccccc2)o1 + hydrogen atom ([H]) | 407.6
C-C: methyl radical ([CH3]) + O=[C]Nc1ccc(-c2ccccc2)o1 | 374.3
N-H: CC(=O)[N]c1ccc(-c2ccccc2)o1 + hydrogen atom ([H]) | 343.5
C-N: acetyl radical (C[C]=O) + [NH]c1ccc(-c2ccccc2)o1 | 286.5